**Tautomers (computed, gas phase, 298.15 K, ±1 kJ/mol)**

{"tautomer_a": "OCCC=C(O)Cl", "tautomer_b": "O=C(Cl)CCCO", "delta_h_a_to_b_kj_per_mol": -83.0, "delta_g_a_to_b_kj_per_mol": -82.2}
{"tautomer_a": "OC=C(O)Cl", "tautomer_b": "O=C(Cl)CO", "delta_h_a_to_b_kj_per_mol": -72.9, "delta_g_a_to_b_kj_per_mol": -74.6}
{"tautomer_a": "O=CC(O)Cl", "tautomer_b": "O=C(Cl)CO", "delta_h_a_to_b_kj_per_mol": -32.2, "delta_g_a_to_b_kj_per_mol": -34.9}